Electron affinities of radicals, computed (isolated molecules, 298.15 K, ±2 kJ/mol)

| radical | anion | electron affinity (kJ/mol) |
| --- | --- | --- |
| [O]C(C=CC(=O)OC(F)(F)F)CCO | O=C(C=CC([O-])CCO)OC(F)(F)F | 324.7 |
| [NH]c1sccc1C#CC1(C(=O)Nc2nnsc2Cl)CCCCS1 | [NH-]c1sccc1C#CC1(C(=O)Nc2nnsc2Cl)CCCCS1 | 213.2 |
| Nc1sccc1C#CC1(C(=O)[N]c2nnsc2Cl)CCCCS1 | Nc1sccc1C#CC1(C(=O)[N-]c2nnsc2Cl)CCCCS1 | 355.3 |
| [CH2]C(=O)Oc1cccc(C(=O)CO)c1 | [CH2-]C(=O)Oc1cccc(C(=O)CO)c1 | 246.1 |
| CC(=O)Oc1cccc(C(=O)[CH]O)c1 | CC(=O)Oc1cccc(C(=O)[CH-]O)c1 | 186.2 |
| CC(=O)Oc1cccc(C(=O)C[O])c1 | CC(=O)Oc1cccc(C(=O)C[O-])c1 | 265.9 |